## Geometry of NC[C@@]1(/C=N/O)SCO[C@H](C(N)=O)[C@@H]1B(O)OC(=O)O, C8H14BN3O7S, calculated (isolated molecules, Å, at the energy minimum)

34
C8H14BN3O7S
H 0.30 -1.29 1.90
O 1.87 -0.32 1.02
H 3.02 -2.12 0.77
H -4.57 2.38 -0.92
O 1.22 -0.57 -4.06
C -1.60 0.70 1.96
N -3.01 1.72 -0.15
H 1.21 0.68 2.69
O 1.37 -0.73 -1.81
C 1.07 -2.46 0.33
H -1.33 2.06 -1.26
C -0.87 0.92 0.62
B 0.03 -0.40 -1.51
O 0.23 -3.17 -0.19
C 0.69 -1.10 0.89
H 2.66 -3.68 0.10
O -0.86 -0.10 -2.46
C 1.83 -0.81 -3.05
C -0.39 -0.44 0.02
H -2.47 0.08 1.76
C 1.64 0.88 1.71
H -0.95 0.12 2.63
H 2.60 1.38 1.83
C -1.76 1.63 -0.36
H -1.25 2.51 2.81
N -2.03 1.88 2.68
H -0.45 -0.16 -3.34
H 3.39 -1.25 -3.94
O -3.64 2.40 -1.19
N 2.35 -2.83 0.54
O 3.10 -1.21 -3.02
H -1.25 -1.11 0.06
S 0.58 2.03 0.81
H -2.73 2.37 2.14

Rotational constants (GHz): 0.431, 0.253, 0.204